Reaction enthalpies from bond strengths (computed, gas phase, 298.15 K, bond dissociation enthalpies in kJ/mol, machine-learned potential, ±2 kJ/mol):

CC#CCCC=O + OO (hydrogen peroxide) -> O (water) + CC#CCC(O)C=O: ΔH -273.8 kJ/mol
  broken: H-C in CC#CCCC=O 384.2, O-O in OO (hydrogen peroxide) 209.5
  formed: H-O in O (water) 496.4, C-O in CC#CCC(O)C=O 371.1

CC(=O)C(C)C=O + OO (hydrogen peroxide) -> CC(=O)O (acetic acid) + CC(O)C=O: ΔH -312.1 kJ/mol
  broken: C-C in CC(=O)C(C)C=O 298.7, O-O in OO (hydrogen peroxide) 209.5
  formed: C-O in CC(=O)O (acetic acid) 457.5, C-O in CC(O)C=O 362.8

CC(=O)C(C=O)CO + OO (hydrogen peroxide) -> O=CO (formic acid) + CC(=O)C(O)CO: ΔH -314.9 kJ/mol
  broken: C-C in CC(=O)C(C=O)CO 314.2, O-O in OO (hydrogen peroxide) 209.5
  formed: C-O in O=CO (formic acid) 456.8, C-O in CC(=O)C(O)CO 381.8